# Geometry (computed, isolated molecules, Å, at the energy minimum)

## CP(C)CSC(=O)CCc1ccccc1, C12H17OPS

Rotational constants (GHz): 0.651, 0.369, 0.289

32
CP(C)CSC(=O)CCc1ccccc1 C12H17OPS
C -1.6134 0.6157 3.3699
P -2.5839 0.9432 1.8473
C -1.9171 -0.3794 0.7723
C -1.6830 2.4185 1.1889
S 0.1111 2.2986 1.0165
C 0.2397 1.9350 -0.7110
O -0.7089 1.8410 -1.4524
C 1.6716 1.7635 -1.1696
C 1.7994 0.6119 -2.1683
C 1.3801 -0.7082 -1.5754
C 2.1192 -1.2909 -0.5438
C 1.7193 -2.4931 0.0271
C 0.5713 -3.1339 -0.4295
C -0.1701 -2.5640 -1.4570
C 0.2313 -1.3573 -2.0221
H -1.9722 -0.3105 3.8176
H -0.5468 0.5177 3.1630
H -1.7704 1.4182 4.0902
H -2.2647 -0.2336 -0.2492
H -2.2932 -1.3378 1.1303
H -0.8259 -0.4094 0.7731
H -1.8859 3.2668 1.8415
H -2.0730 2.6458 0.1958
H 1.9720 2.7036 -1.6380
H 2.3155 1.6080 -0.3033
H 2.8370 0.5597 -2.5016
H 1.1840 0.8314 -3.0392
H 3.0179 -0.8026 -0.1868
H 2.3037 -2.9308 0.8243
H 0.2592 -4.0692 0.0132
H -1.0655 -3.0529 -1.8151
H -0.3583 -0.9050 -2.8085

## CP(C)CSC(=O)CN, C5H12NOPS

Rotational constants (GHz): 2.390, 0.602, 0.563

21
CP(C)CSC(=O)CN C5H12NOPS
C 2.1397 1.9745 1.2248
P 1.2874 2.0924 -0.3949
C -0.4529 2.0595 0.1738
C 1.4896 0.3589 -1.0034
S 0.9882 -0.9949 0.0863
C -0.6364 -1.3128 -0.5485
O -1.1038 -0.7552 -1.5112
C -1.4049 -2.3461 0.2672
N -2.5272 -2.9479 -0.4160
H 1.9890 2.9080 1.7658
H 3.2105 1.8468 1.0701
H 1.7608 1.1497 1.8296
H -0.6364 1.2462 0.8778
H -1.1171 1.9512 -0.6818
H -0.6728 3.0070 0.6646
H 2.5412 0.1970 -1.2368
H 0.9133 0.2429 -1.9217
H -0.7151 -3.1182 0.6075
H -1.7568 -1.8279 1.1623
H -3.0993 -2.2210 -0.8266
H -2.1970 -3.5102 -1.1890

## CP(C)CSC(=O)COC(F)(F)F, C6H10F3O2PS

Rotational constants (GHz): 1.245, 0.299, 0.285

23
CP(C)CSC(=O)COC(F)(F)F C6H10F3O2PS
C -1.6678 1.0309 0.8328
P -1.4857 1.7367 -0.8502
C -3.1879 1.4515 -1.4815
C -0.6859 0.2962 -1.6961
S 1.0105 0.0540 -1.1338
C 0.7597 -1.3530 -0.1045
O -0.2903 -1.9254 0.0617
C 2.0155 -1.8836 0.5661
O 3.1301 -1.0047 0.4366
C 3.4010 -0.2674 1.5273
F 4.3447 0.5958 1.2178
F 3.8295 -1.0200 2.5459
F 2.3321 0.4005 1.9720
H -2.1134 0.0363 0.8167
H -0.6926 0.9795 1.3159
H -2.2950 1.7014 1.4199
H -3.8722 2.1453 -0.9944
H -3.5249 0.4307 -1.2950
H -3.2192 1.6490 -2.5525
H -0.6372 0.4893 -2.7670
H -1.2249 -0.6360 -1.5187
H 1.7855 -2.0939 1.6086
H 2.2883 -2.8132 0.0726

## CS(=O)(=O)CC(=O)SCC(N)=O, C5H9NO4S2

Rotational constants (GHz): 1.384, 0.439, 0.404

21
CS(=O)(=O)CC(=O)SCC(N)=O C5H9NO4S2
C -1.1705 2.2585 -1.1495
S 0.4918 2.1132 -0.5879
O 1.2290 3.2640 -1.0065
O 0.4681 1.7384 0.7994
C 1.1353 0.7100 -1.5011
C 0.5196 -0.5618 -0.9641
O -0.6142 -0.8877 -1.2265
S 1.5821 -1.4345 0.1306
C 0.4020 -2.6214 0.7853
C -0.5538 -2.1404 1.8741
N -0.5064 -0.8452 2.2410
O -1.3079 -2.9569 2.3673
H -1.6837 1.3143 -0.9910
H -1.1618 2.5377 -2.1991
H -1.6103 3.0506 -0.5476
H 2.2129 0.7590 -1.3495
H 0.8917 0.8476 -2.5525
H -0.2002 -3.0028 -0.0362
H 0.9820 -3.4435 1.1981
H 0.0650 -0.1536 1.7845
H -1.1708 -0.5457 2.9311

## CS(=O)(=O)CC(=O)SCS, C4H8O3S3

Rotational constants (GHz): 2.273, 0.396, 0.372

18
CS(=O)(=O)CC(=O)SCS C4H8O3S3
C 2.4424 -0.4846 1.0205
S 1.7612 -1.2472 -0.4144
O 1.8763 -0.3391 -1.5150
O 2.2776 -2.5785 -0.5125
C 0.0166 -1.4111 -0.0345
C -0.6789 -0.0694 -0.0208
O -0.4734 0.7578 0.8405
S -1.7848 0.1553 -1.3590
C -2.3296 1.8351 -0.9865
S -3.5243 1.9969 0.3530
H 3.4916 -0.3186 0.7870
H 1.9273 0.4536 1.2030
H 2.3425 -1.1655 1.8607
H -0.3642 -2.0734 -0.8115
H -0.0732 -1.8919 0.9380
H -1.4475 2.4363 -0.7879
H -2.8144 2.1951 -1.8905
H -2.6454 1.7493 1.3300